Torsional profiles of C=C(C(F)F)C1CC1 (calculated, isolated molecules, the rest relaxed at each angle, atoms numbered as in the SMILES, hydrogens last, ±0.1 kcal/mol)

C1-C2-C3-F4 angle (degrees),energy (kcal/mol)
-120,0.0
-60,2.8
0,0.9
60,2.8
120,0.0
180,2.8